Enthalpies of homolysis (computed, isolated molecules, 298.15 K, machine-learned potential, ±1.8 kJ/mol)

**C=CCC(C)F**

bond: radicals formed | enthalpy of homolysis (kJ/mol)
- C-F: C=CC[CH]C + fluorine atom ([F]) | 483
- C-H: [CH]=CCC(C)F + hydrogen atom ([H]) | 465
- C-H: C=[C]CC(C)F + hydrogen atom ([H]) | 452
- C-H: [CH2]C(F)CC=C + hydrogen atom ([H]) | 433
- C-C: vinyl radical ([CH]=C) + [CH2]C(C)F | 425
- C-H: C=CC[C](C)F + hydrogen atom ([H]) | 411
- C-C: C=CC[CH]F + methyl radical ([CH3]) | 388
- C-H: C=C[CH]C(C)F + hydrogen atom ([H]) | 365
- C-C: allyl radical ([CH2]C=C) + C[CH]F | 320

**C=CCCC(F)Cl**

- C-F: C=CCC[CH]Cl + fluorine atom ([F]) | 470
- C-H: [CH]=CCCC(F)Cl + hydrogen atom ([H]) | 467
- C-H: C=[C]CCC(F)Cl + hydrogen atom ([H]) | 452
- C-C: vinyl radical ([CH]=C) + [CH2]CC(F)Cl | 422
- C-H: C=CC[CH]C(F)Cl + hydrogen atom ([H]) | 418
- C-H: C=CCC[C](F)Cl + hydrogen atom ([H]) | 412
- C-C: [CH2]CC=C + F[CH]Cl | 389
- C-Cl: C=CCC[CH]F + chlorine atom ([Cl]) | 362
- C-H: C=C[CH]CC(F)Cl + hydrogen atom ([H]) | 360
- C-C: allyl radical ([CH2]C=C) + [CH2]C(F)Cl | 320

**C=CCCC(O)F**

- C-F: C=CCC[CH]O + fluorine atom ([F]) | 495
- C-H: [CH]=CCCC(O)F + hydrogen atom ([H]) | 467
- C-H: C=[C]CCC(O)F + hydrogen atom ([H]) | 451
- C-O: C=CCC[CH]F + hydroxyl radical ([OH]) | 439
- O-H: C=CCCC([O])F + hydrogen atom ([H]) | 438
- C-H: C=CC[CH]C(O)F + hydrogen atom ([H]) | 422
- C-C: vinyl radical ([CH]=C) + [CH2]CC(O)F | 420
- C-H: C=CCC[C](O)F + hydrogen atom ([H]) | 412
- C-C: [CH2]CC=C + O[CH]F | 388
- C-H: C=C[CH]CC(O)F + hydrogen atom ([H]) | 355
- C-C: allyl radical ([CH2]C=C) + [CH2]C(O)F | 323

**CC#CCC(F)N(C)C**

- C-C: methyl radical ([CH3]) + [C]#CCC(F)N(C)C | 526
- C-C: [C]#CC + [CH2]C(F)N(C)C | 520
- C-F: CC#CC[CH]N(C)C + fluorine atom ([F]) | 474
- C-H: CC#CC[C](F)N(C)C + hydrogen atom ([H]) | 409
- C-H: [CH2]N(C)C(F)CC#CC + hydrogen atom ([H]) | 394
- C-H: [CH2]C#CCC(F)N(C)C + hydrogen atom ([H]) | 380
- C-H: CC#C[CH]C(F)N(C)C + hydrogen atom ([H]) | 374
- C-N: CC#CC[CH]F + C[N]C | 365
- C-N: CC#CCC(F)[N]C + methyl radical ([CH3]) | 342
- C-C: [CH2]C#CC + CN(C)[CH]F | 324

**CC(=O)C(C)F**

- C-F: C[CH]C(C)=O + fluorine atom ([F]) | 437
- C-H: [CH2]C(F)C(C)=O + hydrogen atom ([H]) | 430
- C-H: [CH2]C(=O)C(C)F + hydrogen atom ([H]) | 400
- C-H: C[C](F)C(C)=O + hydrogen atom ([H]) | 367
- C-C: methyl radical ([CH3]) + CC(F)[C]=O | 360
- C-C: CC(=O)[CH]F + methyl radical ([CH3]) | 351
- C-C: acetyl radical (C[C]=O) + C[CH]F | 345

**CC(=O)CC(C)F**

- C-F: C[CH]CC(C)=O + fluorine atom ([F]) | 480
- C-H: [CH2]C(F)CC(C)=O + hydrogen atom ([H]) | 432
- C-H: C[C](F)CC(C)=O + hydrogen atom ([H]) | 410
- C-H: [CH2]C(=O)CC(C)F + hydrogen atom ([H]) | 403
- C-H: CC(=O)[CH]C(C)F + hydrogen atom ([H]) | 392
- C-C: CC(=O)C[CH]F + methyl radical ([CH3]) | 388
- C-C: [CH2]C(C)=O + C[CH]F | 357
- C-C: methyl radical ([CH3]) + CC(F)C[C]=O | 357
- C-C: acetyl radical (C[C]=O) + [CH2]C(C)F | 353

**CC(=O)CC(F)C1CC1**

- C-F: CC(=O)C[CH]C1CC1 + fluorine atom ([F]) | 469
- C-H: CC(=O)CC(F)C1[CH]C1 + hydrogen atom ([H]) | 458
- C-H: CC(=O)CC(F)[C]1CC1 + hydrogen atom ([H]) | 451
- C-C: CC(=O)C[CH]F + [CH]1CC1 | 423
- C-H: CC(=O)C[C](F)C1CC1 + hydrogen atom ([H]) | 404
- C-H: [CH2]C(=O)CC(F)C1CC1 + hydrogen atom ([H]) | 402
- C-H: CC(=O)[CH]C(F)C1CC1 + hydrogen atom ([H]) | 390
- C-C: methyl radical ([CH3]) + O=[C]CC(F)C1CC1 | 357
- C-C: acetyl radical (C[C]=O) + [CH2]C(F)C1CC1 | 354
- C-C: [CH2]C(C)=O + F[CH]C1CC1 | 352

**CC(=O)CC(F)CCl**

- C-F: CC(=O)C[CH]CCl + fluorine atom ([F]) | 471
- C-H: CC(=O)CC(F)[CH]Cl + hydrogen atom ([H]) | 414
- C-H: CC(=O)C[C](F)CCl + hydrogen atom ([H]) | 408
- C-H: [CH2]C(=O)CC(F)CCl + hydrogen atom ([H]) | 404
- C-H: CC(=O)[CH]C(F)CCl + hydrogen atom ([H]) | 395
- C-C: CC(=O)C[CH]F + [CH2]Cl | 378
- C-C: methyl radical ([CH3]) + O=[C]CC(F)CCl | 361
- C-C: [CH2]C(C)=O + F[CH]CCl | 357
- C-C: acetyl radical (C[C]=O) + [CH2]C(F)CCl | 357
- C-Cl: [CH2]C(F)CC(C)=O + chlorine atom ([Cl]) | 356